Effects of one substituent, computed (gas phase, 298.15 K, ±2 kJ/mol)

Bond dissociation enthalpy

{"substituent": "vinyl", "molecule": "C=CC(N)(C#N)CS(C)(=O)=O", "product": "C=C[C](C#N)CS(C)(=O)=O + [NH2]", "bond_dissociation_enthalpy_kj_per_mol": 275.8}
{"substituent": "4-aminophenyl", "molecule": "CS(=O)(=O)CC(N)(C#N)c1ccc(N)cc1", "product": "CS(=O)(=O)C[C](C#N)c1ccc(N)cc1 + [NH2]", "bond_dissociation_enthalpy_kj_per_mol": 273.0}
{"substituent": "methoxycarbonyl", "molecule": "COC(=O)C(N)(C#N)CS(C)(=O)=O", "product": "COC(=O)[C](C#N)CS(C)(=O)=O + [NH2]", "bond_dissociation_enthalpy_kj_per_mol": 308.0}
{"substituent": "methoxymethyl", "molecule": "COCC(N)(C#N)CS(C)(=O)=O", "product": "COC[C](C#N)CS(C)(=O)=O + [NH2]", "bond_dissociation_enthalpy_kj_per_mol": 333.2}
{"substituent": "H", "molecule": "CS(=O)(=O)CC(N)C#N", "product": "CS(=O)(=O)C[CH]C#N + [NH2]", "bond_dissociation_enthalpy_kj_per_mol": 324.8}
{"substituent": "carboxymethyl", "molecule": "CS(=O)(=O)CC(N)(C#N)CC(=O)O", "product": "CS(=O)(=O)C[C](C#N)CC(=O)O + [NH2]", "bond_dissociation_enthalpy_kj_per_mol": 314.8}

{"substituent": "cyano", "molecule": "N#Cc1cc2ccc(O)cc2o1", "product": "N#Cc1cc2ccc(O)[c]c2o1 + [H]", "bond_dissociation_enthalpy_kj_per_mol": 487.3}
{"substituent": "dimethylamino", "molecule": "CN(C)c1cc2ccc(O)cc2o1", "product": "CN(C)c1cc2ccc(O)[c]c2o1 + [H]", "bond_dissociation_enthalpy_kj_per_mol": 484.4}
{"substituent": "phenyl", "molecule": "Oc1ccc2cc(-c3ccccc3)oc2c1", "product": "Oc1[c]c2oc(-c3ccccc3)cc2cc1 + [H]", "bond_dissociation_enthalpy_kj_per_mol": 484.8}
{"substituent": "benzyl", "molecule": "Oc1ccc2cc(Cc3ccccc3)oc2c1", "product": "Oc1[c]c2oc(Cc3ccccc3)cc2cc1 + [H]", "bond_dissociation_enthalpy_kj_per_mol": 484.6}
{"substituent": "aminomethyl", "molecule": "NCc1cc2ccc(O)cc2o1", "product": "NCc1cc2ccc(O)[c]c2o1 + [H]", "bond_dissociation_enthalpy_kj_per_mol": 484.7}
{"substituent": "H", "molecule": "Oc1ccc2ccoc2c1", "product": "Oc1[c]c2occc2cc1 + [H]", "bond_dissociation_enthalpy_kj_per_mol": 484.8}
{"substituent": "ethynyl", "molecule": "C#Cc1cc2ccc(O)cc2o1", "product": "C#Cc1cc2ccc(O)[c]c2o1 + [H]", "bond_dissociation_enthalpy_kj_per_mol": 485.7}
{"substituent": "formyl", "molecule": "O=Cc1cc2ccc(O)cc2o1", "product": "O=Cc1cc2ccc(O)[c]c2o1 + [H]", "bond_dissociation_enthalpy_kj_per_mol": 486.2}
{"substituent": "methyl", "molecule": "Cc1cc2ccc(O)cc2o1", "product": "Cc1cc2ccc(O)[c]c2o1 + [H]", "bond_dissociation_enthalpy_kj_per_mol": 484.6}
{"substituent": "hydroxymethyl", "molecule": "OCc1cc2ccc(O)cc2o1", "product": "OCc1cc2ccc(O)[c]c2o1 + [H]", "bond_dissociation_enthalpy_kj_per_mol": 485.0}
{"substituent": "fluoro", "molecule": "Oc1ccc2cc(F)oc2c1", "product": "Oc1[c]c2oc(F)cc2cc1 + [H]", "bond_dissociation_enthalpy_kj_per_mol": 486.4}
{"substituent": "vinyl", "molecule": "C=Cc1cc2ccc(O)cc2o1", "product": "C=Cc1cc2ccc(O)[c]c2o1 + [H]", "bond_dissociation_enthalpy_kj_per_mol": 485.0}

Hydrogenation of the C=C bond with [H][H]

{"substituent": "ethynyl", "molecule": "C#CC1C=C1c1ccc(C(F)(F)F)cc1", "product": "C#CC1CC1c1ccc(C(F)(F)F)cc1", "reaction_enthalpy_kj_per_mol": -204.1}
{"substituent": "amino", "molecule": "NC1C=C1c1ccc(C(F)(F)F)cc1", "product": "NC1CC1c1ccc(C(F)(F)F)cc1", "reaction_enthalpy_kj_per_mol": -198.3}
{"substituent": "tert-butyl", "molecule": "CC(C)(C)C1C=C1c1ccc(C(F)(F)F)cc1", "product": "CC(C)(C)C1CC1c1ccc(C(F)(F)F)cc1", "reaction_enthalpy_kj_per_mol": -205.0}
{"substituent": "H", "molecule": "FC(F)(F)c1ccc(C2=CC2)cc1", "product": "FC(F)(F)c1ccc(C2CC2)cc1", "reaction_enthalpy_kj_per_mol": -210.9}
{"substituent": "methoxycarbonyl", "molecule": "COC(=O)C1C=C1c1ccc(C(F)(F)F)cc1", "product": "COC(=O)C1CC1c1ccc(C(F)(F)F)cc1", "reaction_enthalpy_kj_per_mol": -206.0}
{"substituent": "acetamido", "molecule": "CC(=O)NC1C=C1c1ccc(C(F)(F)F)cc1", "product": "CC(=O)NC1CC1c1ccc(C(F)(F)F)cc1", "reaction_enthalpy_kj_per_mol": -194.3}